# Geometry, calculated (gas phase, Å, at the energy minimum)

24
C8H11NO3S
H -2.55 -1.30 0.21
H 1.95 -1.63 3.07
C -0.73 1.84 -1.74
H -1.39 2.70 -1.77
H -0.58 1.44 -2.74
H 0.31 0.54 3.39
H 0.88 -2.97 0.93
C -1.53 -1.48 -0.14
O 0.59 2.69 0.37
C -0.57 -1.36 0.99
C -1.19 -0.50 -1.25
N -1.25 0.82 -0.89
C 1.79 0.96 -1.21
O -0.90 -0.86 -2.38
H -1.47 -2.48 -0.56
C 0.52 -2.06 1.38
H 1.82 0.64 -2.25
C 0.29 -0.28 2.70
C 1.08 -1.36 2.50
O -0.73 -0.26 1.79
H -1.29 1.04 0.10
H 2.79 1.19 -0.85
H 1.33 0.20 -0.58
S 0.85 2.48 -1.08

Structure: C[S@](=O)CNC(=O)Cc1ccco1